**Computed proton affinities of CC(C)(C)CC(=O)OCC=O (isolated molecules, 298.15 K, ±2 kJ/mol)**

ion formed,atom,proton affinity (kJ/mol)
CC(C)(C)CC(=[OH+])OCC=O,O,838.7